One bond to hydrogen stretched or pressed, calculated positions (Å) and forces (kcal/mol/Å, ±0.2). Atoms in the order of the SMILES, hydrogens last

molecule	bond	relaxed length (Å)	length (Å)	force on H, away from its neighbour (kcal/mol/Å)	energy above the relaxed shape (kcal/mol)
C#CC1=CCC[C@H]1[C@@H]1CO1	C8–H18	1.086	1.411	-102.1	22.6
COC(C)(CBr)OC	C4–H14	1.086	0.955	150.7	8.7

**C#CC1=CCC[C@H]1[C@@H]1CO1**

C1: at (0.628, -0.278, -3.271); force (0.0, -0.2, -0.7)
C2: at (0.458, 0.125, -2.145); force (0.1, -0.1, 0.3)
C3: at (0.293, 0.550, -0.797); force (-1.6, -1.0, -0.7)
C4: at (-0.335, 1.661, -0.386); force (0.2, -0.4, 1.3)
C5: at (-0.319, 1.790, 1.110); force (1.0, -0.4, -0.5)
C6: at (0.749, 0.763, 1.530); force (-0.5, 0.3, 0.1)
C7: at (0.798, -0.264, 0.378); force (4.5, -3.2, 6.6)
C8: at (-0.063, -1.466, 0.695); force (25.7, -55.2, 59.3)
C9: at (-1.107, -1.992, -0.181); force (1.9, -5.7, 1.1)
O10: at (-1.442, -1.200, 0.965); force (10.3, -0.4, 1.3)
H11: at (0.770, -0.616, -4.268); force (0.0, 0.2, 0.4)
H12: at (-0.814, 2.366, -1.047); force (-0.1, 0.5, -0.5)
H13: at (-0.073, 2.799, 1.437); force (-0.2, 0.2, 0.0)
H14: at (-1.300, 1.538, 1.517); force (-0.6, 0.0, 0.2)
H15: at (1.715, 1.259, 1.609); force (0.1, 0.1, -0.1)
H16: at (0.528, 0.293, 2.487); force (0.2, -0.2, -0.5)
H17: at (1.812, -0.626, 0.199); force (-0.5, 0.0, 0.1)
H18: at (0.516, -2.361, 1.620); force (-40.8, 65.1, -67.3)
H19: at (-1.295, -1.514, -1.132); force (0.2, 0.1, -0.3)
H20: at (-1.382, -3.037, -0.106); force (0.1, 0.4, 0.0)

**COC(C)(CBr)OC**

C1: at (1.076, -1.137, -1.410); force (-0.5, 0.1, -0.1)
O2: at (0.987, -0.700, -0.064); force (-0.2, 0.5, 0.9)
C3: at (0.093, 0.354, 0.171); force (0.3, 2.6, -2.0)
C4: at (0.233, 0.691, 1.640); force (16.9, 118.7, -79.1)
C5: at (0.322, 1.566, -0.730); force (-0.3, -0.2, -0.3)
Br6: at (2.145, 2.209, -0.682); force (0.0, -0.1, 0.1)
O7: at (-1.230, -0.003, -0.187); force (0.2, -0.3, 0.1)
C8: at (-1.775, -1.091, 0.541); force (-0.2, 0.6, -0.2)
H9: at (1.595, -0.405, -2.031); force (0.1, 0.0, 0.0)
H10: at (0.088, -1.338, -1.826); force (0.2, 0.1, -0.1)
H11: at (1.656, -2.054, -1.391); force (0.0, -0.3, 0.0)
H12: at (-0.515, 1.430, 1.923); force (0.9, 1.2, -1.3)
H13: at (1.226, 1.092, 1.828); force (-0.5, 1.9, -1.6)
H14: at (0.122, -0.096, 2.170); force (-17.8, -124.4, 83.2)
H15: at (-0.311, 2.385, -0.407); force (0.2, -0.2, -0.2)
H16: at (0.100, 1.322, -1.763); force (0.0, 0.1, -0.1)
H17: at (-2.034, -0.800, 1.560); force (0.1, 0.0, 0.2)
H18: at (-1.082, -1.932, 0.570); force (0.2, -0.2, 0.0)
H19: at (-2.680, -1.384, 0.016); force (0.3, 0.0, 0.4)